A distorted molecule: calculated positions (Å) and forces (kJ/mol/Å, ±0.9); atoms in the order of the SMILES, hydrogens last

**C1=C(Cc2ccccc2)[C@@H](C2CC2)CC1**

Energy above the relaxed shape: 174.3 kJ/mol

33
positions, forces
C -1.797 -1.853 -0.708 94.9 216.9 235.5
C -1.202 -0.626 -0.426 -124.5 -342.8 85.2
C -0.931 0.440 -1.391 57.1 -85.0 -115.5
C 0.554 0.536 -1.624 9.2 286.3 57.1
C 1.345 -0.530 -1.758 304.9 -138.2 -126.9
C 2.780 -0.399 -2.064 -186.0 -149.1 30.1
C 3.317 0.837 -2.169 64.1 42.5 67.6
C 2.456 1.950 -1.906 585.5 253.0 -135.9
C 1.190 1.868 -1.641 -361.9 -320.6 22.4
C -0.754 -0.572 1.057 -153.9 -255.1 -99.1
C -1.067 0.688 1.680 -128.7 170.9 276.1
C -0.097 1.767 1.794 244.3 165.0 -229.4
C -0.287 1.019 3.043 -492.8 354.4 -148.8
C -1.555 -1.831 1.713 -112.7 224.6 -198.2
C -1.886 -2.758 0.506 54.2 -26.3 89.9
H -2.265 -2.103 -1.609 -36.2 -28.3 -135.3
H -1.286 1.377 -1.020 -42.2 69.7 -4.0
H -1.373 0.151 -2.374 -11.4 52.4 68.5
H 1.019 -1.556 -1.798 -59.4 -3.6 30.0
H 3.324 -1.358 -2.210 -19.7 100.2 12.8
H 4.414 0.957 -2.273 -93.9 15.2 -21.2
H 3.012 2.972 -1.999 -129.8 -167.5 34.9
H 0.561 2.688 -1.488 -64.3 119.2 22.5
H 0.289 -0.799 1.146 85.2 10.3 -8.1
H -2.111 1.077 1.703 66.8 -87.0 -12.6
H 0.841 1.546 1.224 -69.7 48.0 60.1
H -0.416 2.839 1.674 29.7 -125.2 35.9
H -0.898 1.636 3.742 70.4 -114.6 -14.5
H 0.389 0.370 3.346 280.5 -265.3 145.3
H -1.060 -2.266 2.540 64.7 -54.4 62.8
H -2.507 -1.391 2.077 43.7 -25.4 -5.3
H -2.826 -3.329 0.668 33.8 60.6 -37.7
H -1.106 -3.531 0.511 -2.1 -0.8 -43.7

Bond to hydrogen, length, relaxed length, force on H away from its neighbour:
C1–H16 1.046 1.083 139.6
C3–H17 1.068 1.092 73.8
C3–H18 1.116 1.092 -69.4
C5–H19 1.077 1.082 20.3
C6–H20 1.112 1.080 -97.7
C7–H21 1.108 1.080 -89.3
C8–H22 1.167 1.081 -211.3
C9–H23 1.045 1.084 135.6
C10–H24 1.071 1.099 80.1
C11–H25 1.114 1.084 -93.2
C12–H26 1.120 1.081 -98.5
C12–H27 1.125 1.081 -131.6
C13–H28 1.115 1.079 -111.1
C13–H29 0.985 1.080 412.1
C14–H30 1.057 1.089 101.8
C14–H31 1.110 1.092 -49.3
C15–H32 1.112 1.090 -65.2
C15–H33 1.098 1.093 -1.1